Calculated bonds broken and formed (isolated molecules, 298.15 K, bond dissociation enthalpies in kJ/mol, ±2 kJ/mol)

CC(C)C1CCC(C(C)C)CC1 + bromine, BrBr → bromomethane, CBr + CC(C)C1CCC(C(C)Br)CC1; broken C-C in CC(C)C1CCC(C(C)C)CC1 363.9, Br-Br in bromine, BrBr 192.5; formed C-Br in bromomethane, CBr 293.5, C-Br in CC(C)C1CCC(C(C)Br)CC1 298.4; ΔH 556.4 - 591.9 = -35.5 kJ/mol

CSSCC(N)=O + chlorine, ClCl → CSSCCl + NC(=O)Cl; broken C-C in CSSCC(N)=O 341.4, Cl-Cl in chlorine, ClCl 242.0; formed C-Cl in CSSCCl 323.3, C-Cl in NC(=O)Cl 353.2; ΔH 583.4 - 676.5 = -93.1 kJ/mol